A distorted molecule, computed positions (Å), displacements from the relaxed shape (Å), forces (meV/Å, ±9) and work on the way back, half of force times distance (meV). Atoms in the order of the SMILES, hydrogens last

# S/N=C/C=C\c1ccccc1

| atom | x (Å) | y (Å) | z (Å) | dx (Å) | dy (Å) | dz (Å) | Fx (meV/Å) | Fy (meV/Å) | Fz (meV/Å) | work (meV) |
| --- | --- | --- | --- | --- | --- | --- | --- | --- | --- | --- |
| S1 | 1.754 | 1.528 | -3.824 | 0.009 | 0.044 | 0.023 | -511 | 218 | 504 | -8 |
| N2 | 2.170 | 0.273 | -2.810 | -0.027 | 0.038 | -0.018 | -630 | -961 | 2848 | 35 |
| C3 | 1.536 | 0.124 | -1.585 | 0.011 | -0.034 | 0.114 | 1437 | 3731 | -8208 | 523 |
| C4 | 1.886 | -0.867 | -0.807 | 0.008 | -0.008 | -0.081 | 1051 | -4265 | 5900 | 218 |
| C5 | 1.133 | -1.068 | 0.391 | -0.066 | 0.057 | -0.016 | 5839 | -4247 | -696 | 308 |
| C6 | -0.073 | -0.543 | 0.801 | 0.005 | -0.012 | -0.029 | -1516 | 1524 | 2370 | 47 |
| C7 | -1.121 | -0.315 | -0.084 | 0.013 | 0.009 | -0.021 | -1974 | 853 | 976 | 19 |
| C8 | -2.322 | 0.306 | 0.403 | 0.003 | 0.058 | 0.035 | -604 | -1189 | -2265 | 75 |
| C9 | -2.461 | 0.619 | 1.742 | 0.022 | 0.004 | 0.042 | -310 | 207 | -471 | 13 |
| C10 | -1.444 | 0.358 | 2.639 | 0.005 | -0.030 | 0.035 | 2477 | -722 | -752 | -4 |
| C11 | -0.168 | -0.212 | 2.207 | 0.095 | -0.022 | 0.033 | -8669 | 1985 | -5360 | 522 |
| H12 | 2.590 | 1.158 | -4.776 | -0.054 | -0.019 | 0.009 | 258 | -59 | -340 | 8 |
| H13 | 0.768 | 0.802 | -1.431 | 0.050 | -0.048 | 0.026 | -1537 | 1036 | 963 | 51 |
| H14 | 2.891 | -1.396 | -0.950 | 0.099 | 0.002 | -0.015 | -1846 | 690 | 108 | 91 |
| H15 | 1.628 | -1.903 | 1.161 | -0.010 | -0.065 | 0.066 | -1238 | 2342 | -2005 | 136 |
| H16 | -1.068 | -0.702 | -1.091 | -0.038 | -0.062 | 0.001 | 42 | 187 | -40 | 7 |
| H17 | -3.244 | 0.383 | -0.305 | -0.112 | -0.014 | 0.029 | 1927 | 72 | 1305 | 89 |
| H18 | -3.382 | 1.084 | 2.082 | 0.027 | 0.024 | 0.048 | 150 | -160 | 34 | -1 |
| H19 | -1.646 | 0.660 | 3.641 | -0.076 | 0.001 | -0.002 | 375 | -75 | 725 | 15 |
| H20 | 0.534 | -0.355 | 2.826 | -0.006 | 0.012 | -0.052 | 5277 | -1166 | 4406 | 137 |

Sum of the work: 2283 meV. Energy above the relaxed shape: 2268 meV